Acidities, calculated (isolated molecules, 298.15 K, from a machine-learned potential, ±0.03 eV)

COC(=O)CCC(CC(C)(C)C)SC

ion formed: atom, deprotonation enthalpy (eV)
COC(=O)[CH-]CC(CC(C)(C)C)SC: C, 15.757

COC(=O)CCC(CC(C)C)C(C)=O

[CH2-]C(=O)C(CCC(=O)OC)CC(C)C: C, 15.617
COC(=O)CC[C-](CC(C)C)C(C)=O: C, 15.705
COC(=O)[CH-]CC(CC(C)C)C(C)=O: C, 15.713

COC(=O)CCC(CS(C)(=O)=O)N(C)C

COC(=O)[CH-]CC(CS(C)(=O)=O)N(C)C: C, 15.536
COC(=O)CCC([CH-]S(C)(=O)=O)N(C)C: C, 15.545
[CH2-]S(=O)(=O)CC(CCC(=O)OC)N(C)C: C, 15.729

COC(=O)CCC(F)CBr

COC(=O)[CH-]CC(F)CBr: C, 15.522